A relaxed molecule: calculated positions (Å); atoms in the order of the SMILES, hydrogens last

| atom | x (Å) | y (Å) | z (Å) |
| --- | --- | --- | --- |
| C1 | 3.571 | 5.415 | -0.860 |
| O2 | 2.902 | 4.216 | -1.259 |
| C3 | 2.215 | 3.611 | -0.270 |
| O4 | 2.159 | 4.043 | 0.857 |
| C5 | 1.565 | 2.385 | -0.758 |
| C6 | 0.825 | 1.633 | 0.074 |
| C7 | 0.153 | 0.418 | -0.316 |
| C8 | -0.594 | -0.310 | 0.537 |
| C9 | -1.286 | -1.524 | 0.168 |
| C10 | -2.042 | -2.228 | 1.025 |
| C11 | -2.748 | -3.490 | 0.721 |
| C12 | -2.014 | -4.805 | 0.865 |
| C13 | -2.421 | -4.307 | -0.492 |
| H14 | 2.856 | 6.141 | -0.482 |
| H15 | 4.300 | 5.200 | -0.083 |
| H16 | 4.060 | 5.786 | -1.754 |
| H17 | 1.708 | 2.122 | -1.797 |
| H18 | 0.727 | 1.962 | 1.103 |
| H19 | 0.259 | 0.091 | -1.345 |
| H20 | -0.696 | 0.027 | 1.565 |
| H21 | -1.181 | -1.857 | -0.858 |
| H22 | -2.146 | -1.860 | 2.042 |
| H23 | -3.780 | -3.516 | 1.045 |
| H24 | -0.965 | -4.750 | 1.118 |
| H25 | -2.550 | -5.640 | 1.290 |
| H26 | -1.640 | -3.956 | -1.147 |
| H27 | -3.237 | -4.805 | -0.991 |

Bonds of each atom but hydrogen, with their lengths:
C1: O2 1.430, H14 1.087, H15 1.087, H16 1.084
O2: C1 1.430, C3 1.348
C3: O2 1.348, O4 1.208, C5 1.471
O4: C3 1.208
C5: C3 1.471, C6 1.344, H17 1.081
C6: C5 1.344, C7 1.442, H18 1.085
C7: C6 1.442, C8 1.347, H19 1.085
C8: C7 1.347, C9 1.445, H20 1.087
C9: C8 1.445, C10 1.342, H21 1.084
C10: C9 1.342, C11 1.478, H22 1.087
C11: C10 1.478, C12 1.513, C13 1.499, H23 1.082
C12: C11 1.513, C13 1.502, H24 1.080, H25 1.079
C13: C11 1.499, C12 1.502, H26 1.078, H27 1.078

Double bonds: C3=O4, C5=C6, C7=C8, C9=C10

C5=C6 E: C3 and C7 on opposite sides
C7=C8 E: C6 and C9 on opposite sides
C9=C10 E: C8 and C11 on opposite sides

SMILES: COC(=O)/C=C/C=C/C=C/C1CC1